## Heats of reaction, calculated (isolated molecules, 298.15 K, ±0.03 eV)

reaction	heat of reaction (eV)
COCSc1nc(C(C)=O)cc(CO)c1[N+](=O)[O-] + water, O → COCSc1nc(C(C)(O)O)cc(CO)c1[N+](=O)[O-]	-0.226
COCSc1nc(C(C)=O)cc(CO)c1[N+](=O)[O-] → COCSc1nc(C(C)=O)cc(C=O)c1[N+](=O)[O-] + hydrogen, [H][H]	0.911
CN(C)c1cc2cccc([N+](=O)[O-])c2[nH]1 + 3 hydrogen, [H][H] → CN(C)c1cc2cccc(N)c2[nH]1 + 2 water, O	-4.462
CN(C)c1cc2cccc([N+](=O)[O-])c2[nH]1 + chlorine, ClCl → CN(C)c1cc2ccc(Cl)c([N+](=O)[O-])c2[nH]1 + hydrogen chloride, Cl	-0.932
CP(C)CC[N+](C)(C)[O-] + chlorine, ClCl → CP(C)C(Cl)C[N+](C)(C)[O-] + hydrogen chloride, Cl	-1.259
CP(C)CC[N+](C)(C)[O-] + methane, C → CCP(C)C + C[N+](C)(C)[O-]	0.205
OCN1CC1c1ccncc1 + nitric acid, O[N+](=O)[O-] → O=[N+]([O-])c1cc(C2CN2CO)ccn1 + water, O	-1.260
OCN1CC1c1ccncc1 + chlorine, ClCl → OCN1CC1c1ccnc(Cl)c1 + hydrogen chloride, Cl	-1.344